Calculated conformers (gas phase, atoms numbered as in the SMILES, hydrogens last, machine-learned potential, ±0.1 kcal/mol):

CC(=O)N/C=C/C=C\C=C\Cc1ccccc1

conformer,shape,ΔE (kcal/mol)
1,C1-C2-N4-C5 178°; C2-N4-C5-C6 -179°; C5-C6-C7-C8 -180°; C7-C8-C9-C10 -180°; C9-C10-C11-C12 0°,0.00
2,C1-C2-N4-C5 178°; C2-N4-C5-C6 -179°; C5-C6-C7-C8 -179°; C7-C8-C9-C10 178°; C9-C10-C11-C12 -1°,0.04
3,C1-C2-N4-C5 -178°; C2-N4-C5-C6 -180°; C5-C6-C7-C8 -179°; C7-C8-C9-C10 179°; C9-C10-C11-C12 -119°,0.70
4,C1-C2-N4-C5 0°; C2-N4-C5-C6 -180°; C5-C6-C7-C8 -179°; C7-C8-C9-C10 -180°; C9-C10-C11-C12 -119°,1.91
5,C1-C2-N4-C5 -178°; C2-N4-C5-C6 -2°; C5-C6-C7-C8 180°; C7-C8-C9-C10 -179°; C9-C10-C11-C12 -118°,2.09

CC(=O)N/C=C/C=C/C=C/F

conformer,shape,ΔE (kcal/mol)
1,C1-C2-N4-C5 -178°; C2-N4-C5-C6 179°; C5-C6-C7-C8 180°; C7-C8-C9-C10 -180°,0.00
2,C1-C2-N4-C5 0°; C2-N4-C5-C6 180°; C5-C6-C7-C8 180°; C7-C8-C9-C10 180°,1.33
3,C1-C2-N4-C5 -177°; C2-N4-C5-C6 -1°; C5-C6-C7-C8 179°; C7-C8-C9-C10 180°,1.72
4,C1-C2-N4-C5 179°; C2-N4-C5-C6 180°; C5-C6-C7-C8 179°; C7-C8-C9-C10 -36°,2.96
5,C1-C2-N4-C5 -178°; C2-N4-C5-C6 -176°; C5-C6-C7-C8 29°; C7-C8-C9-C10 180°,3.05

CC(=O)N/C=C/C=C/C=C\F

conformer,shape,ΔE (kcal/mol)
1,C1-C2-N4-C5 178°; C2-N4-C5-C6 -180°; C5-C6-C7-C8 -180°; C7-C8-C9-C10 -180°,0.00
2,C1-C2-N4-C5 0°; C2-N4-C5-C6 -180°; C5-C6-C7-C8 -180°; C7-C8-C9-C10 180°,1.42
3,C1-C2-N4-C5 177°; C2-N4-C5-C6 1°; C5-C6-C7-C8 -180°; C7-C8-C9-C10 -179°,2.09
4,C1-C2-N4-C5 178°; C2-N4-C5-C6 -179°; C5-C6-C7-C8 -180°; C7-C8-C9-C10 0°,2.64
5,C1-C2-N4-C5 -177°; C2-N4-C5-C6 -177°; C5-C6-C7-C8 28°; C7-C8-C9-C10 -180°,3.41

CC(=O)N/C=C/C=C\C=C\F

conformer,shape,ΔE (kcal/mol)
1,C1-C2-N4-C5 -178°; C2-N4-C5-C6 180°; C5-C6-C7-C8 180°; C7-C8-C9-C10 180°,0.00
2,C1-C2-N4-C5 0°; C2-N4-C5-C6 180°; C5-C6-C7-C8 180°; C7-C8-C9-C10 -180°,1.38
3,C1-C2-N4-C5 178°; C2-N4-C5-C6 1°; C5-C6-C7-C8 -179°; C7-C8-C9-C10 -180°,1.66
4,C1-C2-N4-C5 -178°; C2-N4-C5-C6 180°; C5-C6-C7-C8 177°; C7-C8-C9-C10 -44°,2.85